Conformers, computed (gas phase, atoms numbered as in the SMILES, hydrogens last, ±0.004 eV):

O=C(Nc1cccc(/C=N/O)c1)c1c[nH]cn1:

conformer: shape, ΔE (eV)
1: O1-C2-N3-C4 0°; C2-N3-C4-C5 0°; C7-C8-C9-N10 180°; C9-N10-O11-H23 180°; O1-C2-C13-C14 0°; hydrogen bond N3-H···N17 2.20 Å, 0.000
2: O1-C2-N3-C4 0°; C2-N3-C4-C5 -180°; C7-C8-C9-N10 0°; C9-N10-O11-H23 -180°; O1-C2-C13-C14 0°; hydrogen bond N3-H···N17 2.20 Å, 0.003
3: O1-C2-N3-C4 0°; C2-N3-C4-C5 -1°; C7-C8-C9-N10 -1°; C9-N10-O11-H23 180°; O1-C2-C13-C14 0°; hydrogen bond N3-H···N17 2.19 Å, 0.014
4: O1-C2-N3-C4 0°; C2-N3-C4-C5 180°; C7-C8-C9-N10 -179°; C9-N10-O11-H23 -180°; O1-C2-C13-C14 0°; hydrogen bond N3-H···N17 2.20 Å, 0.032

O=C(Nc1cccc(/C=N\O)c1)c1c[nH]cn1:

1: O1-C2-N3-C4 0°; C2-N3-C4-C5 -2°; C7-C8-C9-N10 -179°; C9-N10-O11-H23 180°; O1-C2-C13-C14 0°; hydrogen bond N3-H···N17 2.21 Å, 0.000
2: O1-C2-N3-C4 1°; C2-N3-C4-C5 179°; C7-C8-C9-N10 1°; C9-N10-O11-H23 180°; O1-C2-C13-C14 0°; hydrogen bond N3-H···N17 2.21 Å, 0.010
3: O1-C2-N3-C4 0°; C2-N3-C4-C5 1°; C7-C8-C9-N10 1°; C9-N10-O11-H23 180°; O1-C2-C13-C14 0°; hydrogen bond N3-H···N17 2.19 Å, 0.022